# Conformers of CC(C)(C)[C@@H]1CC[C@H](C#N)[C@@H](C=O)C1, computed (gas phase, atoms numbered as in the SMILES, hydrogens last, machine-learned potential, ±0.1 kcal/mol)

| conformer | shape | relative energy (kcal/mol) |
| --- | --- | --- |
| 1 | C1-C2-C5-C6 -61°; C8-C11-C12-O13 -9°; C2 on C5 equatorial; C9 on C8 axial; C12 on C11 axial | 0.00 |
| 2 | C1-C2-C5-C6 -49°; C8-C11-C12-O13 10° | 4.89 |
| 3 | C1-C2-C5-C6 -166°; C8-C11-C12-O13 12° | 5.37 |